Calculated positions (pm), relaxed molecules. Atoms in the order of the SMILES, hydrogens last

CC(=O)C[C@@H](CN)CCO

Bonds of each atom but hydrogen, with their lengths:
C1: C2 150.5, H11 109.1, H12 108.6, H13 109.0
C2: C1 150.5, O3 121.6, C4 151.0
O3: C2 121.6
C4: C2 151.0, C5 153.9, H14 109.2, H15 108.8
C5: C4 153.9, C6 153.3, C8 153.7, H16 109.4
C6: C5 153.3, N7 146.6, H17 109.0, H18 109.5
N7: C6 146.6, H19 101.2, H20 101.5
C8: C5 153.7, C9 152.3, H21 109.6, H22 109.3
C9: C8 152.3, O10 140.8, H23 109.6, H24 109.0
O10: C9 140.8, H25 97.6

Angles: C1–C2–O3 122°, C1–C2–C4 117°, O3–C2–C4 121°, C2–C4–C5 111°, C4–C5–C6 112°, C4–C5–C8 111°, C6–C5–C8 115°, C5–C6–N7 113°, C5–C8–C9 118°, C8–C9–O10 114°

C5 [C@@H]: H16, C6, C8 clockwise seen from C4

25
CC(=O)C[C@@H](CN)CCO
C -38.6 50.6 -316.6
C -6.6 -47.3 -206.9
O -40.5 -163.9 -213.5
C 66.5 5.7 -85.9
C -31.7 59.4 19.8
C -135.0 -46.2 60.8
N -74.0 -175.5 93.4
C 43.8 124.8 136.6
C 146.6 40.7 211.1
O 90.8 -63.4 287.7
H -89.5 137.8 -275.2
H -100.6 3.4 -392.2
H 54.2 86.0 -361.4
H 134.1 86.3 -115.1
H 125.6 -75.5 -44.0
H -89.6 139.8 -26.7
H -187.5 -10.2 149.3
H -209.0 -55.9 -19.3
H -142.9 -235.2 137.3
H -46.7 -221.7 7.3
H 96.1 212.5 96.8
H -29.2 161.6 209.1
H 221.7 2.2 141.1
H 199.3 105.6 281.0
H 43.1 -121.7 225.6

Cc1ccc([C@@H]2CC[C@@H](C(=O)O)C2=O)cc1

Bonds of each atom but hydrogen, with their lengths:
C1: C2 150.3, H17 108.9, H18 109.1, H19 108.9
C2: C1 150.3, C3 139.5, C16 139.3
C3: C2 139.5, C4 138.9, H20 108.3
C4: C3 138.9, C5 139.5, H21 108.3
C5: C4 139.5, C6 149.8, C15 139.2
C6: C5 149.8, C7 153.6, C13 152.1, H22 109.7
C7: C6 153.6, C8 153.2, H23 109.3, H24 108.7
C8: C7 153.2, C9 152.5, H25 108.6, H26 109.0
C9: C8 152.5, C10 151.9, C13 152.4, H27 109.7
C10: C9 151.9, O11 119.8, O12 133.8
O11: C10 119.8
O12: C10 133.8, H28 97.5
C13: C6 152.1, C9 152.4, O14 121.1
O14: C13 121.1
C15: C5 139.2, C16 139.0, H29 108.3
C16: C2 139.3, C15 139.0, H30 108.2

Angles: C1–C2–C3 121°, C1–C2–C16 121°, C3–C2–C16 118°, C2–C3–C4 121°, C3–C4–C5 121°, C4–C5–C6 121°, C4–C5–C15 118°, C6–C5–C15 121°, C5–C6–C7 117°, C5–C6–C13 115°, C7–C6–C13 103°, C6–C7–C8 104°, C7–C8–C9 103°, C8–C9–C10 116°, C8–C9–C13 105°, C10–C9–C13 115°, C9–C10–O11 122°, C9–C10–O12 115°, O11–C10–O12 122°, C6–C13–C9 109°, C6–C13–O14 127°, C9–C13–O14 124°, C5–C15–C16 121°, C2–C16–C15 121°

C9 [C@@H]: H27, C10, C13 clockwise seen from C8

30
Cc1ccc([C@@H]2CC[C@@H](C(=O)O)C2=O)cc1
C -341.3 238.0 263.6
C -228.2 165.2 196.6
C -215.4 164.8 57.7
C -112.9 94.7 -4.5
C -20.0 22.7 70.7
C 92.7 -50.1 4.0
C 203.0 36.2 -59.0
C 274.0 -58.9 -155.9
C 159.1 -137.4 -218.3
C 195.2 -272.5 -277.6
O 307.3 -301.1 -308.8
O 92.4 -356.1 -296.3
C 51.9 -142.0 -110.1
O -48.4 -209.6 -116.1
C -32.7 22.9 209.3
C -135.1 93.5 271.4
H -375.1 322.3 203.6
H -426.5 171.5 278.4
H -311.2 275.4 361.4
H -286.6 219.8 -2.5
H -105.9 95.7 -112.6
H 140.0 -117.2 76.8
H 157.0 118.9 -113.7
H 269.5 78.8 15.7
H 334.6 -7.8 -230.1
H 339.2 -127.5 -101.8
H 114.0 -79.6 -299.9
H 13.9 -320.5 -250.7
H 38.3 -32.4 269.5
H -143.0 92.5 379.3

C=C(C)CC(=O)/C=C(/O)CCO

Bonds of each atom but hydrogen, with their lengths:
C1: C2 133.5, H13 108.2, H14 108.1
C2: C1 133.5, C3 149.9, C4 150.5
C3: C2 149.9, H15 108.8, H16 109.1, H17 109.1
C4: C2 150.5, C5 152.3, H18 109.1, H19 109.1
C5: C4 152.3, O6 122.3, C7 146.3
O6: C5 122.3
C7: C5 146.3, C8 134.9, H20 108.1
C8: C7 134.9, O9 134.8, C10 149.9
O9: C8 134.8, H21 96.9
C10: C8 149.9, C11 151.6, H22 108.6, H23 109.4
C11: C10 151.6, O12 143.5, H24 108.9, H25 109.1
O12: C11 143.5, H26 95.9

Angles: C1–C2–C3 123°, C1–C2–C4 122°, C3–C2–C4 116°, C2–C4–C5 111°, C4–C5–O6 120°, C4–C5–C7 114°, O6–C5–C7 126°, C5–C7–C8 126°, C7–C8–O9 118°, C7–C8–C10 126°, O9–C8–C10 116°, C8–C10–C11 113°, C10–C11–O12 108°

C7=C8 E: C5 and O9 on opposite sides

26
C=C(C)CC(=O)/C=C(/O)CCO
C -337.0 -113.2 103.3
C -285.0 2.0 60.2
C -327.8 66.7 -68.1
C -178.1 74.3 137.7
C -48.3 82.4 58.4
O -10.3 190.0 14.3
C 19.8 -45.8 40.6
C 136.8 -66.0 -23.4
O 184.2 -192.1 -29.2
C 219.5 38.8 -91.6
C 366.3 32.5 -54.1
O 420.2 -88.9 -108.4
H -413.4 -164.8 46.7
H -304.7 -158.1 196.2
H -404.7 8.1 -118.1
H -243.1 78.6 -135.9
H -366.9 166.8 -49.0
H -159.5 22.6 232.0
H -208.9 176.9 158.4
H -28.4 -132.9 82.8
H 273.1 -189.8 -67.7
H 178.5 136.5 -67.7
H 211.2 24.5 -199.7
H 418.6 118.2 -96.4
H 378.1 33.9 54.4
H 509.7 -100.9 -76.1

CCCC(=O)OC(=O)CNC(C)=O

Bonds of each atom but hydrogen, with their lengths:
C1: C2 152.0, H14 109.0, H15 109.1, H16 108.8
C2: C1 152.0, C3 152.9, H17 109.0, H18 109.2
C3: C2 152.9, C4 149.9, H19 109.0, H20 108.9
C4: C3 149.9, O5 118.8, O6 141.5
O5: C4 118.8
O6: C4 141.5, C7 135.2
C7: O6 135.2, O8 119.7, C9 151.7
O8: C7 119.7
C9: C7 151.7, N10 143.6, H21 108.7, H22 108.8
N10: C9 143.6, C11 136.6, H23 100.3
C11: N10 136.6, C12 150.4, O13 121.8
C12: C11 150.4, H24 108.6, H25 108.8, H26 108.8
O13: C11 121.8

Angles: C1–C2–C3 111°, C2–C3–C4 114°, C3–C4–O5 127°, C3–C4–O6 116°, O5–C4–O6 117°, C4–O6–C7 120°, O6–C7–O8 125°, O6–C7–C9 110°, O8–C7–C9 125°, C7–C9–N10 112°, C9–N10–C11 118°, N10–C11–C12 116°, N10–C11–O13 121°, C12–C11–O13 123°

26
CCCC(=O)OC(=O)CNC(C)=O
C -263.3 -5.0 180.4
C -214.7 -37.3 40.0
C -172.7 -183.9 29.5
C -128.7 -224.3 -108.0
O -169.4 -315.9 -171.8
O -38.2 -136.3 -171.9
C 71.9 -92.5 -106.8
O 114.3 -138.2 -4.6
C 137.2 18.9 -186.4
N 231.3 93.1 -107.2
C 182.7 168.7 -4.3
C 285.2 231.8 85.9
O 63.0 186.2 9.8
H -184.4 -22.9 253.5
H -349.1 -66.6 207.6
H -292.8 99.4 188.2
H -131.1 28.0 15.1
H -293.9 -17.1 -32.4
H -90.5 -203.5 98.3
H -255.4 -250.0 54.9
H 59.2 85.1 -223.0
H 187.5 -25.2 -272.2
H 325.9 60.2 -101.4
H 256.3 213.6 189.0
H 385.8 194.2 68.7
H 284.3 339.3 69.1

NC(=O)C/N=C\c1ccco1

Bonds of each atom but hydrogen, with their lengths:
N1: C2 134.8, H12 100.2, H13 100.3
C2: N1 134.8, O3 121.8, C4 151.9
O3: C2 121.8
C4: C2 151.9, N5 144.6, H14 109.4, H15 109.4
N5: C4 144.6, C6 127.6
C6: N5 127.6, C7 145.2, H16 108.6
C7: C6 145.2, C8 137.0, O11 137.0
C8: C7 137.0, C9 142.5, H17 107.3
C9: C8 142.5, C10 135.7, H18 107.5
C10: C9 135.7, O11 135.0, H19 107.5
O11: C7 137.0, C10 135.0

Angles: N1–C2–O3 125°, N1–C2–C4 115°, O3–C2–C4 120°, C2–C4–N5 113°, C4–N5–C6 119°, N5–C6–C7 129°, C6–C7–C8 137°, C6–C7–O11 113°, C8–C7–O11 109°, C7–C8–C9 106°, C8–C9–C10 106°, C9–C10–O11 111°, C7–O11–C10 107°

N5=C6 Z: C4 and C7 on the same side

19
NC(=O)C/N=C\c1ccco1
N -10.4 289.2 225.6
C 74.3 255.9 126.2
O 170.2 322.7 91.9
C 42.8 125.1 55.7
N -74.5 59.4 109.0
C -111.9 -51.8 58.7
C -52.7 -128.0 -49.8
C 54.9 -116.8 -133.8
C 52.4 -231.7 -218.0
C -55.7 -304.2 -179.7
O -120.7 -243.5 -78.2
H 4.9 374.5 275.9
H -87.1 228.0 246.5
H 30.8 148.6 -50.5
H 131.7 62.1 65.1
H -200.4 -98.3 101.1
H 127.1 -37.5 -136.0
H 121.8 -256.8 -296.1
H -97.6 -397.2 -213.5

COc1ccc(C[C@@H](O)[C@H](O)CO)cc1

Bonds of each atom but hydrogen, with their lengths:
C1: O2 141.4, H16 108.5, H17 109.1, H18 109.1
O2: C1 141.4, C3 135.9
C3: O2 135.9, C4 139.2, C15 139.5
C4: C3 139.2, C5 139.3, H19 107.8
C5: C4 139.3, C6 139.2, H20 108.2
C6: C5 139.2, C7 150.3, C14 139.9
C7: C6 150.3, C8 152.8, H21 109.2, H22 108.9
C8: C7 152.8, O9 142.4, C10 152.1, H23 109.6
O9: C8 142.4, H24 96.2
C10: C8 152.1, O11 142.1, C12 151.8, H25 109.2
O11: C10 142.1, H26 96.4
C12: C10 151.8, O13 141.4, H27 109.0, H28 109.5
O13: C12 141.4, H29 96.1
C14: C6 139.9, C15 138.6, H30 108.3
C15: C3 139.5, C14 138.6, H31 108.1

Angles: C1–O2–C3 117°, O2–C3–C4 124°, O2–C3–C15 116°, C4–C3–C15 120°, C3–C4–C5 119°, C4–C5–C6 122°, C5–C6–C7 121°, C5–C6–C14 118°, C7–C6–C14 121°, C6–C7–C8 112°, C7–C8–O9 111°, C7–C8–C10 112°, O9–C8–C10 106°, C8–C10–O11 110°, C8–C10–C12 112°, O11–C10–C12 109°, C10–C12–O13 111°, C6–C14–C15 121°, C3–C15–C14 120°

C8 [C@@H]: H23, O9, C10 clockwise seen from C7
C10 [C@H]: H25, O11, C12 anticlockwise seen from C8

31
COc1ccc(C[C@@H](O)[C@H](O)CO)cc1
C -431.3 241.9 212.1
O -373.9 249.9 83.1
C -249.5 197.5 67.7
C -175.9 137.8 169.7
C -49.0 87.3 142.2
C 7.1 95.5 15.1
C 141.4 34.8 -14.6
C 131.2 -115.6 -39.6
O 38.7 -144.8 -143.9
C 263.7 -175.0 -84.9
O 296.8 -128.6 -215.1
C 262.4 -326.8 -84.4
O 385.7 -377.6 -131.4
C -68.5 156.3 -85.7
C -195.1 206.6 -60.4
H -529.4 287.5 204.1
H -371.6 296.6 285.2
H -441.9 138.2 244.2
H -215.3 130.2 269.8
H 7.3 41.3 222.4
H 209.4 50.7 69.4
H 185.7 81.4 -102.5
H 99.5 -165.4 52.8
H -40.6 -92.4 -128.8
H 343.7 -140.3 -19.2
H 214.8 -132.5 -265.6
H 249.1 -364.0 17.2
H 178.9 -362.5 -145.5
H 406.5 -326.9 -210.4
H -26.8 165.2 -185.2
H -253.3 253.8 -138.3

NC/C=C(/[SiH3])C1CC1

Bonds of each atom but hydrogen, with their lengths:
N1: C2 146.7, H9 101.2, H10 101.3
C2: N1 146.7, C3 150.1, H11 108.7, H12 109.1
C3: C2 150.1, C4 134.5, H13 108.8
C4: C3 134.5, Si5 186.2, C6 149.8
Si5: C4 186.2, H14 147.8, H15 147.7, H16 147.7
C6: C4 149.8, C7 150.8, C8 150.5, H17 108.3
C7: C6 150.8, C8 150.3, H18 107.9, H19 108.0
C8: C6 150.5, C7 150.3, H20 107.9, H21 108.0

Angles: N1–C2–C3 114°, C2–C3–C4 127°, C3–C4–Si5 119°, C3–C4–C6 123°, Si5–C4–C6 118°, C4–C6–C7 120°, C4–C6–C8 121°, C7–C6–C8 60°, C6–C7–C8 60°, C6–C8–C7 60°

C3=C4 E: C2 and Si5 on opposite sides

21
NC/C=C(/[SiH3])C1CC1
N -231.7 184.6 72.6
C -125.0 106.3 135.8
C -106.5 -30.6 77.2
C 4.3 -79.0 18.2
Si 6.0 -255.0 -42.6
C 130.5 0.5 4.3
C 196.9 12.4 -130.6
C 132.3 132.6 -67.7
H -320.6 137.5 83.4
H -214.9 190.5 -27.1
H -32.6 163.2 129.9
H -150.0 96.9 241.6
H -194.0 -95.0 83.5
H 27.4 -261.9 -188.7
H 115.9 -329.8 21.8
H -123.0 -319.0 -9.9
H 198.8 -8.1 87.9
H 304.6 8.5 -135.0
H 146.0 -32.4 -214.7
H 196.1 210.8 -29.4
H 39.2 166.7 -110.6

CC#C/C=C\C[C@@H]1CO1

Bonds of each atom but hydrogen, with their lengths:
C1: C2 145.9, H10 108.8, H11 108.8, H12 108.9
C2: C1 145.9, C3 121.0
C3: C2 121.0, C4 142.7
C4: C3 142.7, C5 134.1, H13 108.2
C5: C4 134.1, C6 149.5, H14 108.4
C6: C5 149.5, C7 150.4, H15 109.1, H16 109.2
C7: C6 150.4, C8 146.0, O9 143.0, H17 108.6
C8: C7 146.0, O9 143.0, H18 108.3, H19 108.3
O9: C7 143.0, C8 143.0

Angles: C1–C2–C3 180°, C2–C3–C4 179°, C3–C4–C5 124°, C4–C5–C6 125°, C5–C6–C7 111°, C6–C7–C8 122°, C6–C7–O9 116°, C8–C7–O9 59°, C7–C8–O9 59°, C7–O9–C8 61°

C4=C5 Z: C3 and C6 on the same side

19
CC#C/C=C\C[C@@H]1CO1
C 256.4 -77.3 283.5
C 221.0 -24.6 152.1
C 191.5 18.5 42.9
C 159.0 71.0 -85.7
C 42.5 49.5 -148.5
C -71.0 -30.6 -93.2
C -193.8 54.4 -75.8
C -327.5 2.0 -102.1
O -263.2 88.5 -196.1
H 337.2 -149.7 275.4
H 171.0 -126.7 329.4
H 289.0 2.8 349.7
H 234.7 131.6 -133.7
H 27.2 94.7 -245.8
H -42.6 -74.0 2.8
H -95.7 -112.0 -161.7
H -184.4 137.3 -6.3
H -338.0 -100.7 -134.8
H -413.3 45.0 -52.0